Vibrations (calculated, isolated molecules, harmonic):

**COC(=O)CNC(=O)OCS(C)(=O)=O, C6H11NO6S**

Frequencies (harmonic, cm-1): 49, 60, 70, 88, 94, 113, 163, 174, 204, 209, 228, 245, 266, 318, 346, 356, 390, 435, 457, 512, 540, 581, 614, 695, 701, 731, 787, 792, 866, 916, 960, 984, 1002, 1014, 1020, 1130, 1158, 1187, 1192, 1222, 1270, 1278, 1281, 1336, 1365, 1376, 1389, 1414, 1447, 1455, 1470, 1480, 1483, 1486, 1498, 1513, 1796, 1821, 3060, 3071, 3092, 3092, 3150, 3163, 3166, 3170, 3183, 3189, 3648
Zero-point energy: 120.1 kcal/mol
Entropy at 298.15 K (vibrations below 60 cm^-1 counted as 60): 514.4 J/(mol K)
Rotational constants (GHz): 0.826, 0.543, 0.390

**COC(=O)CNC(=O)OC[N+](=O)[O-], C5H8N2O6**

Frequencies (harmonic, cm-1): 16, 40, 54, 62, 92, 100, 144, 150, 172, 232, 273, 328, 343, 369, 476, 512, 568, 593, 606, 674, 719, 740, 789, 906, 916, 1008, 1030, 1030, 1112, 1156, 1187, 1220, 1226, 1240, 1255, 1282, 1308, 1382, 1405, 1422, 1471, 1486, 1499, 1503, 1508, 1559, 1641, 1799, 1822, 3061, 3072, 3098, 3124, 3157, 3191, 3206, 3626
Zero-point energy: 97.1 kcal/mol
Entropy at 298.15 K (vibrations below 60 cm^-1 counted as 60): 493.6 J/(mol K)
Rotational constants (GHz): 2.553, 0.281, 0.277

**COC(=O)CNC(=O)OCc1ccccc1, C11H13NO4**

Frequencies (harmonic, cm-1): 8, 22, 43, 49, 73, 95, 110, 144, 159, 169, 210, 256, 273, 333, 365, 409, 411, 464, 488, 564, 592, 621, 629, 672, 710, 740, 770, 791, 838, 863, 903, 941, 980, 992, 1004, 1009, 1020, 1029, 1030, 1050, 1081, 1110, 1174, 1186, 1199, 1212, 1219, 1238, 1247, 1252, 1280, 1293, 1340, 1368, 1394, 1422, 1484, 1490, 1496, 1498, 1505, 1508, 1534, 1556, 1635, 1655, 1776, 1800, 3054, 3070, 3087, 3089, 3148, 3154, 3173, 3183, 3187, 3193, 3201, 3208, 3643
Zero-point energy: 146.1 kcal/mol
Entropy at 298.15 K (vibrations below 60 cm^-1 counted as 60): 535.3 J/(mol K)
Rotational constants (GHz): 1.257, 0.189, 0.186

**COC(=O)COC(=O)NCBr, C5H8BrNO4**

Frequencies (harmonic, cm-1): 24, 35, 50, 76, 104, 144, 161, 228, 250, 278, 333, 362, 413, 546, 572, 580, 610, 694, 722, 790, 868, 916, 1007, 1024, 1062, 1105, 1187, 1205, 1218, 1240, 1263, 1279, 1303, 1319, 1420, 1469, 1480, 1482, 1498, 1509, 1552, 1814, 1828, 3070, 3097, 3137, 3154, 3157, 3186, 3218, 3638
Zero-point energy: 89.6 kcal/mol
Entropy at 298.15 K (vibrations below 60 cm^-1 counted as 60): 470.3 J/(mol K)
Rotational constants (GHz): 1.485, 0.344, 0.299

**COC(=O)COC(=O)NCC#N, C6H8N2O4**

Frequencies (harmonic, cm-1): 16, 31, 49, 66, 98, 143, 161, 214, 237, 251, 325, 337, 360, 372, 441, 518, 576, 625, 695, 726, 787, 899, 915, 917, 1023, 1043, 1072, 1103, 1186, 1202, 1220, 1247, 1280, 1304, 1318, 1394, 1421, 1468, 1470, 1482, 1498, 1508, 1566, 1807, 1825, 2296, 3070, 3084, 3096, 3139, 3154, 3156, 3187, 3662
Zero-point energy: 94.4 kcal/mol
Entropy at 298.15 K (vibrations below 60 cm^-1 counted as 60): 473.8 J/(mol K)
Rotational constants (GHz): 3.223, 0.366, 0.360

**COC(=O)COC(=O)NCC(=O)O, C6H9NO6**

Frequencies (harmonic, cm-1): 18, 32, 56, 65, 97, 114, 142, 149, 163, 234, 253, 314, 329, 358, 453, 492, 520, 575, 598, 627, 650, 706, 741, 793, 892, 914, 1000, 1027, 1032, 1061, 1124, 1184, 1187, 1216, 1225, 1244, 1257, 1272, 1304, 1335, 1418, 1443, 1468, 1482, 1497, 1502, 1509, 1557, 1796, 1824, 1826, 3054, 3068, 3090, 3093, 3152, 3152, 3184, 3630, 3776
Zero-point energy: 104.7 kcal/mol
Entropy at 298.15 K (vibrations below 60 cm^-1 counted as 60): 497.2 J/(mol K)
Rotational constants (GHz): 2.200, 0.293, 0.287